# Bond lengths and angles of O=C(O)/C=C/CCl, calculated (gas phase, atoms numbered as in the SMILES, hydrogens last)

bond: length (Å)
O1=C2: 1.205
C2-O3: 1.348
C2-C4: 1.477
C4=C5: 1.331
C5-C6: 1.489
C6-Cl7: 1.777

angle: value (degrees)
O1-C2-O3: 122.7
O1-C2-C4: 126.0
O3-C2-C4: 111.3
C2-C4-C5: 119.2
C4-C5-C6: 126.8
C5-C6-Cl7: 114.3